Conformers, computed (gas phase, atoms numbered as in the SMILES, hydrogens last, from a machine-learned potential, ±0.4 kJ/mol)

**O=C(O)[C@H]1C[C@H]2NCN([C@H](O)N3CCCCC3)[C@H]2C1**

| conformer | shape | energy above the lowest (kJ/mol) |
| --- | --- | --- |
| 1 | O1-C2-O3-H20 -2°; O1-C2-C4-C5 8°; C8-N9-C10-O11 -171°; N9-C10-O11-H29 -165°; N9-C10-N12-C13 -92°; C10 on N12 equatorial; hydrogen bond N7-H···O1 2.18 Å | 0.00 |
| 2 | O1-C2-O3-H20 0°; O1-C2-C4-C5 10°; C8-N9-C10-O11 76°; N9-C10-O11-H29 37°; N9-C10-N12-C13 91°; C10 on N12 equatorial; hydrogen bond N7-H···O1 2.23 Å | 8.02 |
| 3 | O1-C2-O3-H20 -1°; O1-C2-C4-C5 -34°; C8-N9-C10-O11 -60°; N9-C10-O11-H29 -45°; N9-C10-N12-C13 64°; C10 on N12 equatorial; hydrogen bond N7-H···O1 2.23 Å | 12.34 |
| 4 | O1-C2-O3-H20 1°; O1-C2-C4-C5 -76°; C8-N9-C10-O11 -180°; N9-C10-O11-H29 -46°; N9-C10-N12-C13 -164°; C10 on N12 axial | 15.93 |
| 5 | O1-C2-O3-H20 -1°; O1-C2-C4-C5 -3°; C8-N9-C10-O11 58°; N9-C10-O11-H29 -27°; N9-C10-N12-C13 173°; C10 on N12 axial; hydrogen bond O11-H···N7 1.98 Å | 29.56 |

**O=C(O)[C@H]1C[C@H]2NCN([C@H](O)N3CCCCC3)[C@@H]2C1**

| conformer | shape | energy above the lowest (kJ/mol) |
| --- | --- | --- |
| 1 | O1-C2-O3-H20 -1°; O1-C2-C4-C5 -22°; C8-N9-C10-O11 -61°; N9-C10-O11-H29 -47°; N9-C10-N12-C13 -168°; C10 on N12 equatorial | 0.00 |
| 2 | O1-C2-O3-H20 1°; O1-C2-C4-C5 -102°; C8-N9-C10-O11 -61°; N9-C10-O11-H29 -48°; N9-C10-N12-C13 -167°; C10 on N12 equatorial | 1.30 |
| 3 | O1-C2-O3-H20 0°; O1-C2-C4-C5 111°; C8-N9-C10-O11 -61°; N9-C10-O11-H29 -49°; N9-C10-N12-C13 -167°; C10 on N12 equatorial | 6.45 |
| 4 | O1-C2-O3-H20 1°; O1-C2-C4-C5 -108°; C8-N9-C10-O11 -60°; N9-C10-O11-H29 164°; N9-C10-N12-C13 -167°; C10 on N12 equatorial | 9.31 |